## Vibrations of COC(=O)N1CCN(C(C)=O)CC1, C8H14N2O3, computed (gas phase, harmonic)

Frequencies (harmonic, cm-1): 16, 39, 82, 112, 122, 131, 170, 191, 235, 258, 290, 308, 357, 403, 448, 472, 524, 539, 591, 608, 657, 728, 783, 817, 863, 949, 956, 1012, 1016, 1048, 1057, 1082, 1084, 1129, 1165, 1190, 1223, 1225, 1241, 1271, 1283, 1312, 1329, 1364, 1392, 1394, 1405, 1419, 1456, 1476, 1486, 1492, 1495, 1496, 1499, 1500, 1509, 1511, 1515, 1724, 1769, 3002, 3009, 3018, 3024, 3052, 3067, 3124, 3145, 3150, 3151, 3153, 3165, 3173, 3176
Zero-point energy: 143.9 kcal/mol
Entropy at 298.15 K (vibrations below 60 cm^-1 counted as 60): 477.5 J/(mol K)
Rotational constants (GHz): 2.299, 0.383, 0.339